**Isomers, calculated (gas phase, 298.15 K)**

C7H11BO2Si (±0.02 eV)

isomer: enthalpy above the lowest of these (eV)
OB(O)[C@H]([SiH3])c1ccccc1: 0.000
OB(O)c1cccc(C[SiH3])c1: 0.012

C11H14N2O2S (±0.011 eV)

O=C(O[C@H]1CC[C@@H]2SCC[C@H]12)c1cn[nH]c1: 0.000
O=C(O[C@H]1CC[C@H]2SCC[C@H]21)c1cn[nH]c1: 0.072
O=C(O[C@H]1CC[C@@H]2SCC[C@@H]12)c1cn[nH]c1: 0.355
O=C(O[C@H]1CC[C@H]2SCC[C@@H]21)c1cn[nH]c1: 0.381

C10H18O4 (±0.03 eV)

CC(C)C[C@H](C)OC(=O)CCC(=O)O: 0.000
CC(=O)O[C@H](O)CC(=O)CC(C)(C)C: 0.534
COC(=O)CC(=O)C[C@H](O)C(C)(C)C: 0.982
O=C(OCCO)[C@H]1CCC[C@@H](CO)C1: 1.077

C15H19N7O (±0.04 eV)

O=C(Nc1c[nH]cn1)[C@H]1CNC[C@H]2Cc3nncnc3CC[C@@H]21: 0.000
C[C@H](c1ccccc1)[C@H]1NCO[C@@H](N)[C@H]1/N=N/c1cncnn1: 2.558

C8H9NO (±0.009 eV)

CC#CC[C@H](C#N)[C@@H]1CO1: 0.000
CC#CC[C@H](C#N)[C@H]1CO1: 0.001

C12H25N3O (±0.011 eV)

C[C@H](N(C)C)[C@]12CCOC[C@H]1[C@H](N)CCN2: 0.000
C[C@H](N(C)C)[C@]12CCOC[C@H]1[C@@H](N)CCN2: 0.017
C[C@H](N(C)C)[C@]12CCOC[C@@H]1[C@@H](N)CCN2: 0.226
C[C@H](N(C)C)[C@]12CCOC[C@@H]1[C@H](N)CCN2: 0.308

C7H7N (±0.016 eV)

C=Cc1ccncc1: 0.000
CC#C/C=C\CC#N: 1.615

C4H8BNO5S (±0.02 eV)

CS(=O)(=O)C[C@](O)(C#N)B(O)O: 0.000
CS(=O)(=O)/C=N\C(=O)CB(O)O: 0.021